## Computed reaction enthalpies from bond strengths (isolated molecules, 298.15 K, bond dissociation enthalpies in kJ/mol, machine-learned potential, ±2 kJ/mol)

C#CCC=CCF + hydrogen peroxide, OO → water, O + C#CCC=CC(O)F: ΔH -302 kJ/mol
  broken: H-C in C#CCC=CCF 354, O-O in hydrogen peroxide, OO 210
  formed: H-O in water, O 496, C-O in C#CCC=CC(O)F 370